# Reaction enthalpies from bond strengths, computed (isolated molecules, 298.15 K, bond dissociation enthalpies in kJ/mol, ±3 kJ/mol)

CC(=O)CC(=O)c1cccc([N+](=O)[O-])c1 + CCl → C + CC(=O)C(Cl)C(=O)c1cccc([N+](=O)[O-])c1; broken H-C in CC(=O)CC(=O)c1cccc([N+](=O)[O-])c1 394.3, C-Cl in CCl 349.7; formed H-C in C 438.0, C-Cl in CC(=O)C(Cl)C(=O)c1cccc([N+](=O)[O-])c1 305.8; ΔH 744.0 - 743.8 = 0.2 kJ/mol

O=C(O)N(Cc1ccccc1)[N+](=O)[O-] + Br → O=C(O)N(Br)[N+](=O)[O-] + Cc1ccccc1; broken N-C in O=C(O)N(Cc1ccccc1)[N+](=O)[O-] 348.5, Br-H in Br 364.7; formed N-Br in O=C(O)N(Br)[N+](=O)[O-] 196.3, C-H in Cc1ccccc1 374.7; ΔH 713.2 - 571.0 = 142.2 kJ/mol

C1CC2CCC2C1 + ClCl → Cl + ClC1CCC2CCC12; broken H-C in C1CC2CCC2C1 409.1, Cl-Cl in ClCl 242.0; formed H-Cl in Cl 431.1, C-Cl in ClC1CCC2CCC12 354.9; ΔH 651.1 - 786.0 = -134.9 kJ/mol